Conformers, calculated (isolated molecules, atoms numbered as in the SMILES, hydrogens last, ±0.1 kcal/mol)

CO[C@H]1NCC[C@H](OC(F)(F)F)N1

conformer: shape | relative energy (kcal/mol)
1: C1-O2-C3-N4 73°; C6-C7-O8-C9 146°; C7-O8-C9-F10 -66°; O2 on C3 equatorial; O8 on C7 axial | 0.00
2: C1-O2-C3-N4 73°; C6-C7-O8-C9 67°; C7-O8-C9-F10 159°; O2 on C3 equatorial; O8 on C7 axial | 1.47
3: C1-O2-C3-N4 -54°; C6-C7-O8-C9 146°; C7-O8-C9-F10 54°; O2 on C3 equatorial; O8 on C7 axial | 2.38
4: C1-O2-C3-N4 74°; C6-C7-O8-C9 71°; C7-O8-C9-F10 40°; O2 on C3 equatorial; O8 on C7 axial | 5.46
5: C1-O2-C3-N4 167°; C6-C7-O8-C9 70°; C7-O8-C9-F10 39°; O2 on C3 equatorial; O8 on C7 axial | 5.73

COCN(C)/C=C/Oc1ccccc1

1: C1-O2-C3-N4 -69°; O2-C3-N4-C5 -59°; C3-N4-C6-C7 -155°; C6-C7-O8-C9 -132°; C7-O8-C9-C10 -167° | 0.00
2: C1-O2-C3-N4 68°; O2-C3-N4-C5 59°; C3-N4-C6-C7 153°; C6-C7-O8-C9 -128°; C7-O8-C9-C10 17° | 0.11
3: C1-O2-C3-N4 -180°; O2-C3-N4-C5 -67°; C3-N4-C6-C7 -149°; C6-C7-O8-C9 -130°; C7-O8-C9-C10 16° | 0.74
4: C1-O2-C3-N4 178°; O2-C3-N4-C5 -66°; C3-N4-C6-C7 -147°; C6-C7-O8-C9 132°; C7-O8-C9-C10 -17° | 1.03
5: C1-O2-C3-N4 -68°; O2-C3-N4-C5 -60°; C3-N4-C6-C7 -153°; C6-C7-O8-C9 -42°; C7-O8-C9-C10 134° | 2.30

C=CC/N=C/CC

1: C1-C2-C3-N4 4°; C2-C3-N4-C5 -119°; N4-C5-C6-C7 -1° | 0.00
2: C1-C2-C3-N4 -127°; C2-C3-N4-C5 121°; N4-C5-C6-C7 0° | 0.01
3: C1-C2-C3-N4 -128°; C2-C3-N4-C5 120°; N4-C5-C6-C7 118° | 0.36
4: C1-C2-C3-N4 -128°; C2-C3-N4-C5 121°; N4-C5-C6-C7 -118° | 0.40
5: C1-C2-C3-N4 5°; C2-C3-N4-C5 -116°; N4-C5-C6-C7 121° | 0.43

C=CC/N=C\CC

1: C1-C2-C3-N4 -5°; C2-C3-N4-C5 86°; N4-C5-C6-C7 -124° | 0.00
2: C1-C2-C3-N4 8°; C2-C3-N4-C5 -92°; N4-C5-C6-C7 -100° | 0.13
3: C1-C2-C3-N4 -128°; C2-C3-N4-C5 90°; N4-C5-C6-C7 123° | 0.50
4: C1-C2-C3-N4 0°; C2-C3-N4-C5 -174°; N4-C5-C6-C7 105° | 0.64
5: C1-C2-C3-N4 -117°; C2-C3-N4-C5 -83°; N4-C5-C6-C7 120° | 0.99

CP(C)[C@H](NC(F)(F)F)C(=O)O

1: C1-P2-C4-N5 -56°; P2-C4-N5-C6 146°; C4-N5-C6-F7 52°; P2-C4-C10-O11 99°; C4-C10-O12-H21 176° | 0.00
2: C1-P2-C4-N5 -171°; P2-C4-N5-C6 149°; C4-N5-C6-F7 -68°; P2-C4-C10-O11 94°; C4-C10-O12-H21 178° | 0.72
3: C1-P2-C4-N5 -174°; P2-C4-N5-C6 160°; C4-N5-C6-F7 173°; P2-C4-C10-O11 -88°; C4-C10-O12-H21 -178° | 1.34
4: C1-P2-C4-N5 43°; P2-C4-N5-C6 153°; C4-N5-C6-F7 54°; P2-C4-C10-O11 -85°; C4-C10-O12-H21 -179° | 2.19
5: C1-P2-C4-N5 89°; P2-C4-N5-C6 154°; C4-N5-C6-F7 59°; P2-C4-C10-O11 -82°; C4-C10-O12-H21 -178° | 2.23